Reaction energies, calculated (isolated molecules, 298.15 K, ±0.9 kcal/mol):

| reaction | heat of reaction (kcal/mol) | Gibbs energy of reaction (kcal/mol) |
| --- | --- | --- |
| CCC=Cc1cccc(C(=O)OC)c1 + O[N+](=O)[O-] ⇌ CCC=Cc1cc(C(=O)OC)cc([N+](=O)[O-])c1 + O | -30.0 | -28.6 |
| CCC=Cc1cccc(C(C)(C)C)c1 + O[N+](=O)[O-] ⇌ CCC=Cc1cc(C(C)(C)C)ccc1[N+](=O)[O-] + O | -28.0 | -26.1 |
| CCC=Cc1cccc(OC(C)=O)c1 + Br ⇌ CCCC(Br)c1cccc(OC(C)=O)c1 | -14.9 | -3.7 |